Computed bonds broken and formed (gas phase, 298.15 K, bond dissociation enthalpies in kJ/mol, machine-learned potential, ±1.9 kJ/mol)

CSc1ccns1 + O -> Oc1ccns1 + CS
Broken: C-S in CSc1ccns1 378.8, O-H in O 496.4
Formed: C-O in Oc1ccns1 463.6, S-H in CS 360.3
ΔH = 875.2 - 823.9 = 51.3 kJ/mol